## Enthalpies of isomers of C8H11FN2O2S, computed (gas phase, 298.15 K, ±0.6 kcal/mol)

isomer,relative enthalpy (kcal/mol)
NCCNS(=O)(=O)c1cccc(F)c1,1.2
NCc1cccc(S(=O)(=O)NCF)c1,0.0